Calculated positions (Å), a molecule relaxed and distorted. Atoms in the order of the SMILES, hydrogens last

## OC/C=C(/O)CO

Relaxed:
atom x y z
O1 1.478 1.130 -0.983
C2 1.463 0.647 0.371
C3 0.080 0.504 0.936
C4 -0.895 -0.270 0.442
O5 -2.147 -0.313 0.985
C6 -0.872 -1.174 -0.760
O7 0.384 -1.385 -1.342
H8 0.923 1.912 -1.015
H9 2.040 1.322 1.003
H10 1.983 -0.306 0.330
H11 -0.157 1.103 1.810
H12 -2.180 0.278 1.741
H13 -1.600 -0.777 -1.477
H14 -1.247 -2.146 -0.441
H15 0.745 -0.526 -1.599

1036 meV higher:
atom x y z
O1 1.478 1.130 -0.983
C2 1.463 0.647 0.371
C3 0.080 0.504 0.936
C4 -0.895 -0.270 0.442
O5 -2.147 -0.313 0.985
C6 -0.797 -0.979 -0.824
O7 0.384 -1.385 -1.342
H8 0.923 1.912 -1.015
H9 2.040 1.322 1.003
H10 1.983 -0.306 0.330
H11 -0.157 1.103 1.810
H12 -2.180 0.278 1.741
H13 -1.600 -0.777 -1.477
H14 -1.247 -2.146 -0.441
H15 0.745 -0.526 -1.599